# Deprotonation enthalpies, computed (isolated molecules, 298.15 K, ±0.5 kcal/mol)

## CC(C)CCC(CN)CC(C)C

ion formed	atom	deprotonation enthalpy (kcal/mol)
CC(C)CCC(C[NH-])CC(C)C	N	392.0

## C#CCC(C#C)N=O

ion formed	atom	deprotonation enthalpy (kcal/mol)
[C-]#CC(CC#C)N=O	C	364.8
[C-]#CCC(C#C)N=O	C	372.4

## COC(=O)CC=CC(=O)O

ion formed	atom	deprotonation enthalpy (kcal/mol)
COC(=O)[CH-]C=CC(=O)O	C	337.8
COC(=O)CC=CC(=O)[O-]	O	340.8